A relaxed molecule, calculated positions (bohr). Atoms in the order of the SMILES, hydrogens last

atom x y z
C1 -1.313 -2.070 -3.671
C2 -1.541 0.165 -2.540
C3 0.588 1.499 -1.242
C4 1.313 3.915 -2.588
O5 -0.168 2.263 1.261
C6 -0.253 0.500 3.064
C7 0.292 -1.978 2.915
C8 0.100 -3.474 5.214
O9 0.564 -5.717 5.344
H10 -2.882 -2.929 -4.654
H11 0.454 -3.100 -3.643
H12 -3.323 1.176 -2.574
H13 2.224 0.250 -1.080
H14 1.949 3.485 -4.496
H15 -0.311 5.174 -2.701
H16 2.821 4.874 -1.572
H17 -0.837 1.319 4.847
H18 0.840 -2.931 1.201
H19 -0.516 -2.422 6.913

Bonds of each atom but hydrogen, with their lengths:
C1: C2 2.515, H10 2.041, H11 2.045
C2: C1 2.515, C3 2.828, H12 2.049
C3: C2 2.828, C4 2.859, O5 2.724, H13 2.065
C4: C3 2.859, H14 2.057, H15 2.058, H16 2.056
O5: C3 2.724, C6 2.523
C6: O5 2.523, C7 2.542, H17 2.047
C7: C6 2.542, C8 2.750, H18 2.036
C8: C7 2.750, O9 2.294, H19 2.091
O9: C8 2.294

Double bonds: C1=C2, C6=C7, C8=O9

SMILES: C=C[C@@H](C)O/C=C/C=O